**Reaction enthalpies from bond strengths (computed, gas phase, 298.15 K, bond dissociation enthalpies in kJ/mol, ±1.8 kJ/mol)**

CC#CC(C)=N + O (water) → CC#CC(C)=NO + [H][H] (hydrogen)
Broken: N-H in CC#CC(C)=N 388.8, O-H in O (water) 496.4
Formed: N-O in CC#CC(C)=NO 267.1, H-H in [H][H] (hydrogen) 435.4
ΔH = 885.2 - 702.5 = 182.7 kJ/mol